**Computed tautomers (isolated molecules, 298.15 K, ±0.6 kcal/mol)**

tautomer A,tautomer B,ΔH (A to B) (kcal/mol),ΔG (A to B) (kcal/mol)
CC(=O)CCc1cccc(C(C)=O)c1,CC(=O)c1cccc(CC=C(C)O)c1,11.6,11.8
CC(=O)CCc1cccc(C(C)=O)c1,C=C(O)CCc1cccc(C(C)=O)c1,12.1,12.5
CC(=O)CCc1cccc(C(C)=O)c1,C=C(O)CCc1cccc(C(=C)O)c1,24.5,25.3
CC(=O)CCc1cccc(C(C)=O)c1,C=C(O)c1cccc(CC=C(C)O)c1,23.7,24.2
CC(=O)CCc1cccc(C(C)C)c1,C=C(O)CCc1cccc(C(C)C)c1,12.0,12.4
CC(=O)CCc1cccc(C(C)C)c1,CC(O)=CCc1cccc(C(C)C)c1,10.5,10.8
CC(=O)CCc1cccc(C(F)(F)F)c1,CC(O)=CCc1cccc(C(F)(F)F)c1,11.3,11.5
CC(=O)CCc1cccc(C(F)(F)F)c1,C=C(O)CCc1cccc(C(F)(F)F)c1,11.6,12.1
CC(=O)CCc1cccc(C(N)=O)c1,CC(O)=CCc1cccc(C(=N)O)c1,24.3,24.6
CC(=O)CCc1cccc(C(N)=O)c1,CC(=O)CCc1cccc(C(=N)O)c1,12.1,12.4
CC(=O)CCc1cccc(C(N)=O)c1,C=C(O)CCc1cccc(C(N)=O)c1,12.3,12.9
CC(=O)CCc1cccc(C(N)=O)c1,C=C(O)CCc1cccc(C(=N)O)c1,24.5,24.9